**Conformers, calculated (gas phase, atoms numbered as in the SMILES, hydrogens last, ±0.1 kcal/mol)**

Nc1ccc(/C(CC(F)(F)F)=N/O)cc1

| conformer | shape | relative energy (kcal/mol) |
| --- | --- | --- |
| 1 | H16-N1-C2-C3 25°; C4-C5-C6-C7 7°; C5-C6-C7-C8 -91°; C6-C7-C8-F9 -176°; C6-N12-O13-H22 180° | 0.00 |
| 2 | H16-N1-C2-C3 157°; C4-C5-C6-C7 -7°; C5-C6-C7-C8 90°; C6-C7-C8-F9 56°; C6-N12-O13-H22 -179° | 0.08 |
| 3 | H16-N1-C2-C3 -158°; C4-C5-C6-C7 -170°; C5-C6-C7-C8 84°; C6-C7-C8-F9 58°; C6-N12-O13-H22 -179° | 0.15 |

Nc1ccc(/C(CC(F)(F)F)=N\O)cc1

| conformer | shape | relative energy (kcal/mol) |
| --- | --- | --- |
| 1 | H16-N1-C2-C3 -157°; C4-C5-C6-C7 136°; C5-C6-C7-C8 -69°; C6-C7-C8-F9 -174°; C6-N12-O13-H22 -177° | 0.00 |
| 2 | H16-N1-C2-C3 26°; C4-C5-C6-C7 42°; C5-C6-C7-C8 70°; C6-C7-C8-F9 -64°; C6-N12-O13-H22 177° | 0.08 |
| 3 | H16-N1-C2-C3 26°; C4-C5-C6-C7 31°; C5-C6-C7-C8 -102°; C6-C7-C8-F9 177°; C6-N12-O13-H22 176° | 1.02 |